**Calculated bond strengths (isolated molecules, 298.15 K, machine-learned potential, ±0.02 eV)**

CCC(=O)NCN

bond: radicals formed, bond dissociation enthalpy (eV)
- C-N: [CH2]NC(=O)CC + [NH2] (amino radical), 3.598
- C-C: [CH3] (methyl radical) + [CH2]C(=O)NCN, 3.738
- C-C: [CH2]C (ethyl radical) + NCN[C]=O, 3.779
- C-N: CCC([NH])=O + [CH2]N, 3.977
- C-H: C[CH]C(=O)NCN + [H] (hydrogen atom), 4.047
- C-H: CCC(=O)N[CH]N + [H] (hydrogen atom), 4.061
- C-N: CC[C]=O + [NH]CN, 4.175
- C-H: [CH2]CC(=O)NCN + [H] (hydrogen atom), 4.393
- N-H: CCC(=O)NC[NH] + [H] (hydrogen atom), 4.414
- N-H: CCC(=O)[N]CN + [H] (hydrogen atom), 4.666

CC(=O)CP

- C-P: [CH2]C(C)=O + [PH2], 2.855
- C-C: C[C]=O (acetyl radical) + [CH2]P, 3.469
- P-H: CC(=O)C[PH] + [H] (hydrogen atom), 3.546
- C-C: [CH3] (methyl radical) + O=[C]CP, 3.654
- C-H: CC(=O)[CH]P + [H] (hydrogen atom), 3.897
- C-H: [CH2]C(=O)CP + [H] (hydrogen atom), 4.174

CN(C)c1csc(S)n1

- C-N: [CH3] (methyl radical) + C[N]c1csc(S)n1, 2.994
- S-H: CN(C)c1csc([S])n1 + [H] (hydrogen atom), 3.235
- C-S: CN(C)c1cs[c]n1 + [SH] (sulfanyl radical), 3.757
- C-H: [CH2]N(C)c1csc(S)n1 + [H] (hydrogen atom), 3.984
- C-N: C[N]C + Sc1n[c]cs1, 4.344
- C-H: CN(C)c1[c]sc(S)n1 + [H] (hydrogen atom), 4.704

C=CC(CC=O)C(=O)O

- C-C: C=C[CH]C(=O)O + [CH2]C=O, 2.777
- C-C: C=C[CH]CC=O + O=[C]O, 3.358
- C-H: C=C[C](CC=O)C(=O)O + [H] (hydrogen atom), 3.525
- C-C: [CH2]C(C=C)C(=O)O + [CH]=O (formyl radical), 3.699
- C-H: C=CC(C[C]=O)C(=O)O + [H] (hydrogen atom), 3.907
- C-H: C=CC([CH]C=O)C(=O)O + [H] (hydrogen atom), 4.026
- C-C: [CH]=C (vinyl radical) + O=CC[CH]C(=O)O, 4.076
- C-H: C=[C]C(CC=O)C(=O)O + [H] (hydrogen atom), 4.741
- C-O: C=CC([C]=O)CC=O + [OH] (hydroxyl radical), 4.778
- O-H: C=CC(CC=O)C([O])=O + [H] (hydrogen atom), 4.799
- C-H: [CH]=CC(CC=O)C(=O)O + [H] (hydrogen atom), 4.842

CC(=O)OCC(N)CS

- C-C: CC(=O)OC[CH]N + [CH2]S, 3.247
- C-S: [CH2]C(N)COC(C)=O + [SH] (sulfanyl radical), 3.291
- C-C: [CH2]OC(C)=O + N[CH]CS, 3.540
- C-N: CC(=O)OC[CH]CS + [NH2] (amino radical), 3.766
- S-H: CC(=O)OCC(N)C[S] + [H] (hydrogen atom), 3.772
- C-H: CC(=O)OC[C](N)CS + [H] (hydrogen atom), 3.784
- C-O: CC([O])=O + [CH2]C(N)CS, 3.878
- C-C: [CH3] (methyl radical) + NC(CS)CO[C]=O, 4.095
- C-H: CC(=O)OCC(N)[CH]S + [H] (hydrogen atom), 4.121
- C-H: [CH2]C(=O)OCC(N)CS + [H] (hydrogen atom), 4.276
- C-H: CC(=O)O[CH]C(N)CS + [H] (hydrogen atom), 4.286
- C-O: C[C]=O (acetyl radical) + NC(C[O])CS, 4.297
- N-H: CC(=O)OCC([NH])CS + [H] (hydrogen atom), 4.430

CC#CC=C=CBr

- C-Br: [CH]=C=CC#CC + [Br] (bromine atom), 2.247
- C-H: CC#C[C]=C=CBr + [H] (hydrogen atom), 3.509
- C-H: [CH2]C#CC=C=CBr + [H] (hydrogen atom), 3.812
- C-H: CC#CC=C=[C]Br + [H] (hydrogen atom), 3.864
- C-C: [C]#CC + [CH]=C=CBr, 4.932
- C-C: [CH3] (methyl radical) + [C]#CC=C=CBr, 5.412